## Calculated geometry of CC[C@H]1CCCC[C@H]1C(C)(C)C, C12H24 (gas phase, Å, at the energy minimum)

36
CC[C@H]1CCCC[C@H]1C(C)(C)C
H 2.097 0.171 -0.060
H -1.595 -0.314 0.644
H 2.994 -2.095 0.368
H -2.941 1.961 -1.703
C -0.258 1.913 -1.623
C 2.631 -1.831 -0.624
H -0.882 1.967 1.361
C -1.436 -0.213 -2.193
H 1.986 -0.375 2.198
C -0.696 0.143 0.208
C 1.640 -0.673 -0.580
H 1.091 -1.221 3.445
H -1.906 0.261 -3.057
H 0.449 1.204 3.315
H -0.910 0.138 3.000
H 0.762 1.584 0.904
H -0.151 2.726 -0.905
C 0.052 0.478 2.604
H 1.105 -2.569 1.363
C -2.548 1.490 -0.801
H -3.277 0.754 -0.459
H 2.171 -2.721 -1.057
H -0.170 -1.784 -0.593
C -1.198 0.825 -1.096
C 0.293 -1.037 0.058
H -2.461 2.263 -0.037
H 0.736 1.536 -1.853
H -0.510 -0.676 -2.532
C 0.987 -0.719 2.481
H -0.520 -2.059 1.760
C 0.459 -1.694 1.435
C -0.177 1.142 1.248
H -2.102 -1.004 -1.843
H 1.463 -0.337 -1.601
H 3.497 -1.574 -1.233
H -0.673 2.338 -2.539

Rotational constants (GHz): 1.195, 0.739, 0.564